Conformers of C/N=C(\CC1CC1)C1CCC1, calculated (gas phase, atoms numbered as in the SMILES, hydrogens last, machine-learned potential, ±0.4 kJ/mol)

conformer: shape | ΔE (kJ/mol)
- 1: N2-C3-C4-C5 94°; C3-C4-C5-C6 159°; N2-C3-C8-C9 6° | 0.00
- 2: N2-C3-C4-C5 -123°; C3-C4-C5-C6 146°; N2-C3-C8-C9 -117° | 2.55
- 3: N2-C3-C4-C5 86°; C3-C4-C5-C6 164°; N2-C3-C8-C9 -2° | 2.59
- 4: N2-C3-C4-C5 -105°; C3-C4-C5-C6 161°; N2-C3-C8-C9 1° | 3.37